Calculated geometry (isolated molecules, Å, at the energy minimum)

12
C2H7NOS
H -0.4048 -1.1472 -2.6434
H 0.3688 -0.4760 2.5727
C -1.0508 0.3533 -0.9320
H 1.3386 -1.3833 1.6212
S -0.0772 0.1355 -2.4581
N 1.0876 -0.4360 1.8644
H 1.4028 0.2673 -0.0472
O -0.5611 -0.3213 0.1854
C 0.6289 0.2712 0.7209
H 0.4021 1.3051 0.9954
H -1.0750 1.4355 -0.7730
H -2.0599 -0.0042 -1.1063

Structure: NCOCS

28
C12H13NO2
C -1.7744 0.6105 -1.0996
C -1.1272 3.7980 0.6832
C 1.3433 -0.4422 0.5193
C 0.6737 -3.0855 0.0455
C -1.5436 1.9553 -0.5120
H 1.5977 0.5919 0.7158
O -1.7414 3.0330 -1.3226
H 0.7937 1.2394 -1.3845
H -0.8725 4.4748 1.4789
H 2.0452 -1.1175 2.4346
H 1.0291 0.0426 -2.6656
H 2.1938 -3.4809 2.9085
H 1.5503 -4.6407 1.9099
C 0.4811 0.2559 -1.7492
H -0.9366 1.7235 1.5570
H 0.4023 -4.1172 -0.1393
H -2.7670 0.5576 -1.5426
C 0.7644 -0.7827 -0.6985
C 1.5977 -1.4035 1.4912
O -0.8820 0.2845 -2.1511
H -0.0337 -2.4021 -1.8539
C 0.4315 -2.1200 -0.9183
H -1.5957 5.0811 -1.0831
H -1.7098 -0.1225 -0.2906
C -1.1640 2.3670 0.7251
C 1.2669 -2.7386 1.2634
N 1.4590 -3.7010 2.2574
C -1.4819 4.1393 -0.5791

Structure: Nc1ccc(COCc2ccco2)cc1

19
C4H9BO5
B -2.3980 -1.1410 0.1977
O -3.5877 -1.5834 -0.2859
H -0.9550 -1.8280 -1.3427
H -4.2384 -1.6936 0.4102
O -2.2360 -0.9103 1.5252
C 1.7137 1.7963 0.4399
O -0.0823 -0.4471 -0.0604
H 3.0428 0.5064 -0.5573
C -1.2043 -0.9028 -0.8087
C 2.1124 0.4109 0.0051
H 1.8483 2.9792 1.8747
H 1.4077 -1.1480 -1.3002
H 0.7899 0.4751 -1.6828
O 2.1189 2.0695 1.6958
H 2.3093 -0.2087 0.8766
H -1.4758 -0.1626 -1.5703
C 1.0487 -0.2079 -0.8689
H -1.3419 -0.5982 1.6940
O 1.1276 2.5942 -0.2417

Structure: O=C(O)CCOCB(O)O

28
C11H14O3
H 1.6042 0.9058 1.8275
H -0.1230 -0.5113 2.0061
C 2.2824 0.7042 0.9935
O 1.7071 -0.1963 0.0718
C 1.3048 -1.4143 0.6712
H 3.2125 0.2867 1.3937
C -2.6903 -2.1904 -1.3324
C -1.1703 -1.1889 0.2665
H -0.2435 -2.2584 1.8667
H 3.1644 2.6540 0.8725
H -3.8795 -0.8268 -2.4896
H -2.9167 1.1858 -1.4159
C 1.2956 2.7197 -0.0845
C 2.5665 1.9867 0.2487
C -3.1241 -0.9282 -1.7234
H 2.0417 -1.7148 1.4246
C -1.7202 -2.3163 -0.3445
C -1.6129 0.0722 -0.1301
H -1.3888 -3.3020 -0.0409
O 1.3766 3.3716 -1.2581
C -0.0860 -1.3398 1.2971
H -1.1922 0.9547 0.3325
O 0.3169 2.7634 0.6157
H -3.1090 -3.0746 -1.7925
H 3.1255 1.7852 -0.6617
C -2.5833 0.2010 -1.1187
H 0.5342 3.8304 -1.3717
H 1.3076 -2.1592 -0.1241

Structure: O=C(O)CCOCCc1ccccc1

27
C10H11NO5
H -0.7381 -0.1171 2.8396
H 0.6385 1.8527 3.6033
C 0.0714 0.2079 -1.1112
H 1.4973 0.3253 3.7221
C 1.0619 1.0382 3.0190
C 0.0000 0.3629 2.1883
H -2.2603 -2.5199 -2.5657
H -2.1780 1.7391 0.2076
C 0.4869 -0.5595 -2.1912
H -2.3810 0.2972 1.2078
O 1.1653 -2.1176 -4.3029
C 2.1885 1.5693 2.1740
N 0.0590 -2.3393 -3.8336
H -2.9937 -1.1537 -0.6159
C -1.6634 0.8630 0.6020
O 2.8736 2.5336 2.8170
C -2.0234 -0.9828 -1.0637
O -0.6263 1.3656 1.4114
H 0.7342 0.9494 -0.6881
O 2.4867 1.1819 1.0749
O -0.7144 -3.1917 -4.2470
C -1.6277 -1.7529 -2.1483
H 3.5961 2.7933 2.2311
H 1.4573 -0.4230 -2.6412
H 0.4486 -0.4005 1.5471
C -0.3739 -1.5237 -2.6925
C -1.1854 0.0024 -0.5439

Structure: O=C(O)CCOCc1ccc([N+](=O)[O-])cc1

12
C3H5BrO3
O -1.5700 -1.7685 -0.7638
H 0.1459 0.9452 1.4729
Br 2.5619 0.3516 1.4909
C -1.1556 -0.5627 -0.3369
H 0.9162 -1.0591 -0.2973
O 0.7053 0.9886 -0.5140
C 0.2706 -0.3187 -0.7781
O -1.8343 0.1873 0.3083
H 1.1561 2.3218 0.8999
H -2.4726 -1.8839 -0.4411
H 0.3326 -0.4668 -1.8532
C 0.9440 1.2653 0.8124

Structure: O=C(O)COCBr